# Computed conformers (gas phase, atoms numbered as in the SMILES, hydrogens last, from a machine-learned potential, ±0.4 kJ/mol)

## NC(=O)CNCCO

conformer: shape | relative energy (kJ/mol)
1: H9-N1-C2-O3 179°; N1-C2-C4-N5 -167°; C2-C4-N5-C6 83°; C4-N5-C6-C7 -63°; N5-C6-C7-O8 -60°; hydrogen bond O8-H···O3 1.92 Å | 0.0
2: H9-N1-C2-O3 176°; N1-C2-C4-N5 21°; C2-C4-N5-C6 80°; C4-N5-C6-C7 -176°; N5-C6-C7-O8 58° | 2.8
3: H9-N1-C2-O3 4°; N1-C2-C4-N5 -20°; C2-C4-N5-C6 -83°; C4-N5-C6-C7 -172°; N5-C6-C7-O8 60° | 3.1
4: H9-N1-C2-O3 178°; N1-C2-C4-N5 160°; C2-C4-N5-C6 -70°; C4-N5-C6-C7 -172°; N5-C6-C7-O8 58°; hydrogen bond O8-H···N5 2.26 Å | 3.8
5: H9-N1-C2-O3 6°; N1-C2-C4-N5 -18°; C2-C4-N5-C6 173°; C4-N5-C6-C7 -174°; N5-C6-C7-O8 60° | 4.8

## CC(C)(C)[C@@H]1SCS[C@@]23CCCC[C@H]2CNC[C@@H]13

1: C1-C2-C5-S6 -54° | 0.0
2: C1-C2-C5-S6 60° | 23.7

## CCNC(=O)[C@@H](N)c1ccccc1

1: C1-C2-N3-C4 80°; C2-N3-C4-O5 8°; N3-C4-C6-N7 -23°; C4-C6-N7-H21 -72°; C4-C6-C8-C9 80° | 0.0
2: C1-C2-N3-C4 80°; C2-N3-C4-O5 1°; N3-C4-C6-N7 -147°; C4-C6-N7-H21 -156°; C4-C6-C8-C9 -84° | 2.6
3: C1-C2-N3-C4 -146°; C2-N3-C4-O5 4°; N3-C4-C6-N7 -24°; C4-C6-N7-H21 -72°; C4-C6-C8-C9 -98° | 2.8
4: C1-C2-N3-C4 175°; C2-N3-C4-O5 -2°; N3-C4-C6-N7 -147°; C4-C6-N7-H21 -38°; C4-C6-C8-C9 -82° | 4.0